Reaction enthalpies from bond strengths (calculated, gas phase, 298.15 K, bond dissociation enthalpies in kcal/mol, ±0.5 kcal/mol):

NCNc1cccc(Cl)c1 + chlorine (ClCl) -> NCl + ClCNc1cccc(Cl)c1: ΔH -1.6 kcal/mol
  broken: N-C in NCNc1cccc(Cl)c1 80.2, Cl-Cl in chlorine (ClCl) 57.8
  formed: N-Cl in NCl 61.3, C-Cl in ClCNc1cccc(Cl)c1 78.3